Distorted molecules: calculated positions (Å) and forces (kJ/mol/Å, ±0.9); atoms in the order of the SMILES, hydrogens last

NC[C@H]1CC[C@H](C2CCC2)C1

Energy above the relaxed shape: 528.2 kJ/mol

{"atoms": ["N", "C", "C", "C", "C", "C", "C", "C", "C", "C", "C", "H", "H", "H", "H", "H", "H", "H", "H", "H", "H", "H", "H", "H", "H", "H", "H", "H", "H", "H"],
 "positions": [[0.556, -4.056, -0.046], [-0.323, -3.136, -0.076], [-0.044, -1.87, -0.041], [0.755, -1.347, -1.357], [0.929, 0.183, -1.355], [-0.355, 0.659, -0.545], [0.107, 1.504, 0.634], [-1.09, 2.258, 1.374], [-0.022, 3.533, 1.383], [0.71, 2.936, 0.234], [-1.113, -0.738, -0.042], [1.186, -4.088, -0.888], [0.156, -5.089, -0.078], [-1.159, -3.248, -0.753], [-0.841, -3.287, 1.014], [0.684, -1.631, 0.774], [1.775, -1.805, -1.565], [0.291, -1.72, -2.294], [0.797, 0.578, -2.386], [1.824, 0.557, -1.025], [-1.04, 1.268, -1.26], [0.773, 1.068, 1.242], [-1.935, 2.561, 0.925], [-1.176, 1.86, 2.459], [0.518, 3.395, 2.395], [-0.474, 4.385, 1.424], [0.346, 3.346, -0.636], [1.64, 3.178, 0.275], [-1.844, -0.975, -0.71], [-1.373, -0.468, 0.962]],
 "forces": [[694.8, -905.1, -207.8], [-1073.4, -354.5, 363.5], [548.2, 1196.7, -149.6], [203.6, -135.1, -84.5], [-441.4, -103.8, -162.2], [33.7, -109.7, -64.3], [-381.0, 340.3, -400.6], [603.4, -28.0, 432.5], [62.4, -615.4, 338.9], [-463.7, -196.7, 155.1], [373.8, 176.7, 112.1], [-59.2, 36.0, 100.0], [81.9, 294.2, 40.3], [-64.0, -44.4, -79.6], [3.5, 21.5, -190.5], [-41.0, -13.6, -27.2], [-75.4, 17.2, 94.9], [-66.7, 48.8, 52.6], [29.9, -35.4, 47.0], [201.5, 60.4, 127.3], [93.7, -93.6, 142.9], [193.5, -189.5, 238.0], [-283.8, 17.3, -184.9], [-65.7, 63.4, -183.3], [-39.2, 32.1, -162.5], [-221.3, 521.4, -39.7], [-112.2, 33.9, -221.5], [607.2, 53.7, 9.3], [-239.6, -52.1, -136.8], [-104.0, -36.5, 40.8]]}

C/C=C/C=N\[Si](C)(C)C

Energy above the relaxed shape: 40.7 kJ/mol

{"atoms": ["C", "C", "C", "C", "N", "Si", "C", "C", "C", "H", "H", "H", "H", "H", "H", "H", "H", "H", "H", "H", "H", "H", "H", "H"],
 "positions": [[-2.111, -1.313, -3.129], [-1.283, -0.14, -2.719], [-0.694, -0.02, -1.555], [0.107, 1.157, -1.191], [0.721, 1.428, -0.088], [0.85, 0.478, 1.363], [-0.794, 0.176, 2.107], [1.881, 1.455, 2.49], [1.723, -1.108, 0.952], [-1.688, -1.721, -4.068], [-3.112, -1.017, -3.411], [-2.172, -2.052, -2.378], [-1.251, 0.7, -3.431], [-0.753, -0.794, -0.808], [0.106, 1.904, -1.98], [-1.337, 1.161, 2.281], [-1.487, -0.469, 1.505], [-0.695, -0.273, 3.094], [2.089, 0.928, 3.443], [1.421, 2.451, 2.692], [2.919, 1.666, 2.077], [2.631, -0.971, 0.51], [1.123, -1.826, 0.322], [1.904, -1.712, 1.889]],
 "forces": [[48.9, 69.8, -154.5], [-115.4, 29.0, -143.3], [114.4, 27.7, 165.0], [16.1, 34.8, 94.4], [-72.5, -21.4, -128.1], [23.6, -38.9, -105.0], [-185.9, 58.5, 15.2], [167.0, 103.2, 80.7], [-269.8, -219.4, 169.8], [-11.4, -11.3, 54.2], [-30.2, 21.8, 9.3], [6.9, -83.9, 72.4], [18.8, -40.8, 30.5], [-9.6, -30.2, 4.2], [20.8, 26.9, -20.3], [60.7, -105.0, -27.9], [67.1, 53.1, 44.8], [1.8, -14.0, 6.9], [-35.6, 33.5, -31.5], [29.5, -69.0, 2.1], [-123.5, -22.7, 18.0], [241.2, 46.0, -126.3], [45.7, 85.5, 37.3], [-8.7, 66.5, -67.7]]}

Nc1ccc([C@H]2CC[C@H]2[C@@H]2CO2)cc1

Energy above the relaxed shape: 108.2 kJ/mol

{"atoms": ["N", "C", "C", "C", "C", "C", "C", "C", "C", "C", "C", "O", "C", "C", "H", "H", "H", "H", "H", "H", "H", "H", "H", "H", "H", "H", "H", "H", "H"],
 "positions": [[1.735, 3.856, 1.316], [1.399, 2.672, 0.651], [2.057, 1.479, 0.938], [1.677, 0.292, 0.318], [0.636, 0.256, -0.606], [0.146, -1.002, -1.27], [0.741, -2.311, -1.04], [-0.029, -2.629, 0.15], [-1.049, -1.68, -0.515], [-1.928, -0.85, 0.355], [-3.329, -1.205, 0.578], [-2.981, -0.142, -0.314], [-0.019, 1.46, -0.883], [0.349, 2.646, -0.271], [2.685, 3.886, 1.644], [1.502, 4.691, 0.805], [2.87, 1.476, 1.653], [2.215, -0.612, 0.567], [-0.057, -0.792, -2.319], [0.842, -2.992, -1.82], [2.008, -2.197, -0.757], [-0.321, -3.667, 0.293], [0.315, -2.22, 1.1], [-1.667, -2.22, -1.235], [-1.428, -0.26, 1.117], [-3.73, -2.088, 0.096], [-3.826, -0.891, 1.487], [-0.845, 1.461, -1.584], [-0.181, 3.562, -0.503]],
 "forces": [[-3.0, -1.2, -0.9], [-1.7, 2.0, -1.7], [-1.1, 0.5, -1.1], [-2.1, -0.4, -0.9], [32.9, -23.7, 15.9], [-180.9, 108.6, -86.2], [867.0, 49.6, 157.4], [-197.6, -69.3, 86.5], [-144.2, 62.2, 58.1], [-14.0, 3.6, 2.0], [0.6, 1.9, -0.8], [-0.9, 0.8, 1.1], [-8.4, -5.4, -8.7], [3.9, -0.7, 3.0], [2.3, 0.1, 0.5], [0.3, 0.1, -0.1], [1.0, -0.7, 1.2], [-0.2, -5.2, -2.0], [-14.6, 14.7, 1.0], [-70.6, -106.7, -132.4], [-287.0, -36.1, -78.6], [-12.7, 2.1, 8.3], [27.4, 5.3, -25.0], [2.6, 0.5, 2.4], [0.6, -0.8, -1.0], [-0.6, -0.9, 0.0], [-0.6, 0.2, 0.7], [1.8, -0.1, 1.2], [-0.1, -1.0, -0.3]]}

CC(=O)O[C@H](Oc1ccccc1)c1ccccc1

Energy above the relaxed shape: 271.3 kJ/mol

{"atoms": ["C", "C", "O", "O", "C", "O", "C", "C", "C", "C", "C", "C", "C", "C", "C", "C", "C", "C", "H", "H", "H", "H", "H", "H", "H", "H", "H", "H", "H", "H", "H", "H"],
 "positions": [[2.851, 0.984, -1.895], [1.721, 1.276, -0.873], [1.732, 2.079, -0.045], [0.808, 0.315, -0.979], [-0.273, 0.389, -0.013], [-0.539, -0.869, 0.468], [0.342, -1.542, 1.265], [1.476, -0.996, 1.837], [2.291, -1.802, 2.571], [1.936, -3.055, 2.966], [0.749, -3.652, 2.371], [-0.1, -2.89, 1.515], [-1.443, 1.069, -0.654], [-1.609, 2.305, -0.543], [-2.711, 3.051, -1.138], [-3.588, 2.218, -1.965], [-3.292, 0.968, -2.047], [-2.345, 0.259, -1.421], [3.586, 1.749, -1.832], [3.338, 0.022, -1.713], [2.383, 1.063, -2.796], [0.114, 0.956, 0.788], [1.725, -0.027, 1.49], [3.173, -1.319, 3.007], [2.599, -3.677, 3.534], [0.473, -4.647, 2.634], [-0.916, -3.402, 1.071], [-1.037, 2.931, 0.038], [-2.786, 4.046, -1.044], [-4.428, 2.656, -2.441], [-4.127, 0.347, -2.744], [-2.136, -0.801, -1.573]],
 "forces": [[-12.1, 21.7, 270.2], [219.4, -368.3, -286.8], [1.6, 370.2, 296.1], [-115.0, -81.5, -28.7], [81.0, 13.6, 15.7], [-90.8, -32.9, -99.8], [-157.3, -154.2, 3.5], [-136.7, -25.0, -179.3], [143.4, 96.3, 183.1], [-177.3, -179.0, -155.2], [46.7, 216.4, 8.1], [320.7, 26.5, 166.2], [40.7, -903.3, -87.9], [-367.1, 856.4, -53.8], [13.9, -640.8, -163.0], [140.6, 733.3, 272.6], [-414.2, -719.0, -389.1], [258.8, 24.7, 97.8], [53.1, 64.2, 19.0], [-49.6, 9.7, -13.4], [-88.6, -32.3, -269.1], [20.5, 100.8, 81.2], [56.2, 78.9, 25.9], [-10.9, -41.8, -26.1], [8.4, -6.1, 33.6], [-7.8, -54.4, 4.2], [-70.5, 29.6, -44.9], [175.8, 87.1, 130.3], [-37.5, 319.0, 42.1], [-49.9, 21.4, -41.7], [238.3, 127.2, 174.9], [-33.8, 41.9, 14.1]]}

C[C@@H]1CC[C@H](CC#N)CC1

Energy above the relaxed shape: 144.2 kJ/mol

{"atoms": ["C", "C", "C", "C", "C", "C", "C", "N", "C", "C", "H", "H", "H", "H", "H", "H", "H", "H", "H", "H", "H", "H", "H", "H", "H"],
 "positions": [[-2.693, -0.887, 1.032], [-1.527, -0.182, 0.526], [-1.018, -0.807, -0.789], [0.497, -0.637, -1.031], [0.976, 0.687, -0.349], [2.359, 1.078, -0.891], [2.526, 1.338, -2.252], [2.502, 1.643, -3.408], [0.866, 0.484, 1.165], [-0.294, -0.308, 1.547], [-3.116, -0.484, 1.989], [-3.518, -0.867, 0.384], [-2.469, -1.925, 1.312], [-1.635, 0.968, 0.365], [-1.287, -1.826, -0.854], [-1.653, -0.382, -1.641], [0.616, -0.611, -2.184], [1.029, -1.454, -0.707], [0.339, 1.562, -0.772], [3.074, 0.184, -0.605], [2.805, 1.889, -0.273], [0.84, 1.49, 1.498], [1.818, -0.01, 1.372], [-0.023, -1.31, 1.585], [-0.621, -0.038, 2.509]],
 "forces": [[-118.4, -38.4, 274.8], [340.9, 184.8, -2.5], [-93.1, 161.5, -112.6], [-185.4, 288.2, -274.3], [-133.0, 22.6, -298.0], [230.7, -223.7, 423.4], [-73.1, 161.7, -546.5], [30.1, -107.0, 354.8], [200.0, 110.7, -232.8], [-254.0, 42.3, -107.9], [55.3, 8.7, -62.5], [-101.8, -17.4, -118.3], [10.2, 9.6, -44.3], [-34.7, -189.5, 28.5], [-14.3, -136.0, 36.7], [106.6, -15.1, 88.4], [15.9, 12.4, 175.2], [130.7, -177.4, 102.7], [35.5, -145.2, 100.2], [-104.8, 135.6, -62.2], [-38.8, -14.0, -50.3], [18.2, 76.9, 118.1], [-3.6, 14.2, 77.0], [28.4, -196.0, 6.5], [-47.1, 30.4, 126.1]]}

O=Cc1ccno1

Energy above the relaxed shape: 18.5 kJ/mol

{"atoms": ["O", "C", "C", "C", "C", "N", "O", "H", "H", "H"],
 "positions": [[-0.693, -2.405, -0.867], [-1.215, -1.357, -0.502], [-0.4, -0.226, -0.042], [0.929, -0.059, -0.045], [1.026, 1.275, 0.495], [-0.117, 1.821, 0.671], [-1.039, 0.866, 0.3], [-2.278, -1.215, -0.467], [1.775, -0.698, -0.264], [1.923, 1.904, 0.653]],
 "forces": [[-66.0, 102.7, 28.7], [135.7, -120.5, -12.9], [-19.9, -163.4, -132.0], [145.6, 104.1, 103.3], [228.9, -19.2, -76.0], [-114.8, 87.6, 27.7], [-105.0, 81.8, 73.2], [-80.0, 3.4, -7.2], [-56.3, -8.9, -5.8], [-68.2, -67.4, 1.2]]}

Cc1ccc(C(=N)COC(F)(F)F)cc1

Energy above the relaxed shape: 58.4 kJ/mol

{"atoms": ["C", "C", "C", "C", "C", "C", "N", "C", "O", "C", "F", "F", "F", "C", "C", "H", "H", "H", "H", "H", "H", "H", "H", "H", "H"],
 "positions": [[-0.799, 3.72, -2.361], [-0.368, 2.345, -1.691], [-1.002, 1.959, -0.481], [-0.608, 0.803, 0.159], [0.369, -0.041, -0.46], [0.769, -1.316, 0.233], [1.628, -2.056, -0.369], [0.037, -1.717, 1.472], [0.527, -2.939, 1.965], [0.015, -3.38, 3.07], [-1.292, -3.524, 2.98], [0.588, -4.503, 3.4], [0.197, -2.479, 4.141], [0.983, 0.385, -1.644], [0.566, 1.532, -2.267], [-0.145, 4.496, -1.955], [-1.8, 3.928, -2.124], [-0.646, 3.643, -3.4], [-1.721, 2.618, -0.092], [-1.131, 0.529, 1.045], [1.756, -2.879, 0.205], [0.274, -0.947, 2.232], [-0.995, -1.725, 1.335], [1.683, -0.279, -2.079], [1.053, 1.824, -3.156]],
 "forces": [[198.3, -194.2, 174.8], [-192.8, 191.2, 23.6], [154.1, -3.3, -138.1], [55.4, -51.8, -134.1], [-56.6, 58.3, 156.7], [17.3, -6.5, -207.6], [-24.4, 31.4, 68.6], [183.5, 169.4, 124.9], [117.3, -10.2, -157.3], [-27.7, 127.1, 228.4], [-69.8, -41.8, 17.3], [1.2, -35.5, 15.4], [-4.7, -107.9, -124.6], [-85.4, -107.3, 102.1], [43.1, 11.5, 28.5], [-17.3, 3.5, -11.3], [-124.4, 33.5, 20.2], [4.6, 6.7, -120.3], [-86.1, 52.3, 62.6], [-8.0, -28.5, 60.9], [25.3, -46.4, -3.6], [-30.2, -22.7, -23.6], [-172.1, -25.2, -34.8], [67.5, -33.2, -36.1], [31.8, 29.7, -92.5]]}